Electron affinities of radicals (computed, gas phase, 298.15 K, from a machine-learned potential, ±1.8 kJ/mol):

radical: anion | electron affinity (kJ/mol)
- CC([S])CC1CC1: CC([S-])CC1CC1 | 206.8
- CC([S])CCN: CC([S-])CCN | 218.6
- CC([S])CF: CC([S-])CF | 233.7
- CC([S])CN(C)C: CC([S-])CN(C)C | 205.8